**Calculated electron affinities of radicals (gas phase, 298.15 K, machine-learned potential, ±2 kJ/mol)**

| radical | anion | electron affinity (kJ/mol) |
| --- | --- | --- |
| [CH2]S(=O)(=O)C1CCCC(Br)O1 | [CH2-]S(=O)(=O)C1CCCC(Br)O1 | 226 |
| CS(=O)(=O)[C]1CCCC(Br)O1 | CS(=O)(=O)[C-]1CCCC(Br)O1 | 183 |
| [CH2]S(=O)(=O)C1CCCC(C#N)O1 | [CH2-]S(=O)(=O)C1CCCC(C#N)O1 | 242 |
| CS(=O)(=O)[C]1CCCC(C#N)O1 | CS(=O)(=O)[C-]1CCCC(C#N)O1 | 202 |
| CS(=O)(=O)C1CCC[C](C#N)O1 | CS(=O)(=O)C1CCC[C-](C#N)O1 | 169 |